Computed bond lengths and angles of O=CC[C@H](Cl)CCl (isolated molecules, atoms numbered as in the SMILES, hydrogens last):

bond: length (Å)
O1=C2: 1.208
C2-C3: 1.503
C3-C4: 1.515
C4-Cl5: 1.790
C4-C6: 1.515
C6-Cl7: 1.782

angle: value (degrees)
O1-C2-C3: 124.4
C2-C3-C4: 113.4
C3-C4-Cl5: 108.9
C3-C4-C6: 114.6
Cl5-C4-C6: 110.1
C4-C6-Cl7: 112.8